Bond strengths, calculated (isolated molecules, 298.15 K, machine-learned potential, ±0.5 kcal/mol):

NCC1CCCC(C(F)(F)F)C1:

bond: radicals formed; bond dissociation enthalpy (kcal/mol)
C-C: [CH2]N + FC(F)(F)C1C[CH]CCC1; 81.8
C-N: amino radical, [NH2] + [CH2]C1CCCC(C(F)(F)F)C1; 86.0
C-H: N[CH]C1CCCC(C(F)(F)F)C1 + hydrogen atom, [H]; 92.2
C-H: NC[C]1CCCC(C(F)(F)F)C1 + hydrogen atom, [H]; 97.7
C-H: NCC1C[CH]CC(C(F)(F)F)C1 + hydrogen atom, [H]; 99.2
N-H: [NH]CC1CCCC(C(F)(F)F)C1 + hydrogen atom, [H]; 99.2
C-H: NCC1[CH]CCC(C(F)(F)F)C1 + hydrogen atom, [H]; 99.4
C-H: NCC1CCC[C](C(F)(F)F)C1 + hydrogen atom, [H]; 99.5
C-H: NCC1[CH]C(C(F)(F)F)CCC1 + hydrogen atom, [H]; 100.0
C-H: NCC1CC[CH]C(C(F)(F)F)C1 + hydrogen atom, [H]; 100.0
C-C: NCC1C[CH]CCC1 + F[C](F)F; 101.3
C-F: NCC1CCCC([C](F)F)C1 + fluorine atom, [F]; 128.1

NCC1CCCC(C(N)=O)C1:

C-C: [CH2]N + NC(=O)C1C[CH]CCC1; 81.5
C-N: amino radical, [NH2] + [CH2]C1CCCC(C(N)=O)C1; 85.7
C-C: NCC1C[CH]CCC1 + N[C]=O; 86.5
C-H: NCC1CCC[C](C(N)=O)C1 + hydrogen atom, [H]; 91.7
C-H: N[CH]C1CCCC(C(N)=O)C1 + hydrogen atom, [H]; 92.5
C-H: NC[C]1CCCC(C(N)=O)C1 + hydrogen atom, [H]; 95.3
C-N: NCC1CCCC([C]=O)C1 + amino radical, [NH2]; 98.2
C-H: NCC1[CH]C(C(N)=O)CCC1 + hydrogen atom, [H]; 98.3
C-H: NCC1C[CH]CC(C(N)=O)C1 + hydrogen atom, [H]; 98.9
N-H: [NH]CC1CCCC(C(N)=O)C1 + hydrogen atom, [H]; 99.0
C-H: NCC1CC[CH]C(C(N)=O)C1 + hydrogen atom, [H]; 99.3
C-H: NCC1[CH]CCC(C(N)=O)C1 + hydrogen atom, [H]; 99.4
N-H: [NH]C(=O)C1CCCC(CN)C1 + hydrogen atom, [H]; 111.8

NCC1CCCC(C2CC2)C1:

C-C: [CH2]N + [CH]1CCCC(C2CC2)C1; 81.5
C-N: amino radical, [NH2] + [CH2]C1CCCC(C2CC2)C1; 85.5
C-H: N[CH]C1CCCC(C2CC2)C1 + hydrogen atom, [H]; 92.2
C-H: NCC1CCC[C](C2CC2)C1 + hydrogen atom, [H]; 96.4
C-H: NC[C]1CCCC(C2CC2)C1 + hydrogen atom, [H]; 97.6
C-C: NCC1C[CH]CCC1 + [CH]1CC1; 98.4
C-H: NCC1C[CH]CC(C2CC2)C1 + hydrogen atom, [H]; 98.9
C-H: NCC1[CH]CCC(C2CC2)C1 + hydrogen atom, [H]; 99.2
C-H: NCC1[CH]C(C2CC2)CCC1 + hydrogen atom, [H]; 99.4
C-H: NCC1CC[CH]C(C2CC2)C1 + hydrogen atom, [H]; 99.4
N-H: [NH]CC1CCCC(C2CC2)C1 + hydrogen atom, [H]; 100.2
C-H: NCC1CCCC([C]2CC2)C1 + hydrogen atom, [H]; 106.5
C-H: NCC1CCCC(C2[CH]C2)C1 + hydrogen atom, [H]; 108.8

NCC1CCCC(C=O)C1:

C-C: [CH2]N + O=CC1C[CH]CCC1; 81.8
C-C: NCC1C[CH]CCC1 + formyl radical, [CH]=O; 83.2
C-N: amino radical, [NH2] + [CH2]C1CCCC(C=O)C1; 86.1
C-H: NCC1CCC[C](C=O)C1 + hydrogen atom, [H]; 86.6
C-H: NCC1CCCC([C]=O)C1 + hydrogen atom, [H]; 89.3
C-H: N[CH]C1CCCC(C=O)C1 + hydrogen atom, [H]; 92.7
C-H: NC[C]1CCCC(C=O)C1 + hydrogen atom, [H]; 97.7
N-H: [NH]CC1CCCC(C=O)C1 + hydrogen atom, [H]; 99.2
C-H: NCC1C[CH]CC(C=O)C1 + hydrogen atom, [H]; 99.3
C-H: NCC1[CH]CCC(C=O)C1 + hydrogen atom, [H]; 99.4
C-H: NCC1CC[CH]C(C=O)C1 + hydrogen atom, [H]; 99.6
C-H: NCC1[CH]C(C=O)CCC1 + hydrogen atom, [H]; 99.7

NCC1CCCC(CN)C1:

C-C: [CH2]N + NCC1C[CH]CCC1; 81.4
C-N: amino radical, [NH2] + [CH2]C1CCCC(CN)C1; 85.8
C-H: N[CH]C1CCCC(CN)C1 + hydrogen atom, [H]; 92.1
C-H: NC[C]1CCCC(CN)C1 + hydrogen atom, [H]; 97.5
C-H: NCC1C[CH]CC(CN)C1 + hydrogen atom, [H]; 98.9
C-H: NCC1[CH]C(CN)CCC1 + hydrogen atom, [H]; 98.9
N-H: [NH]CC1CCCC(CN)C1 + hydrogen atom, [H]; 99.0
C-H: NCC1[CH]CCC(CN)C1 + hydrogen atom, [H]; 99.1

NCC1CCCC(Cc2ccccc2)C1:

C-C: NCC1C[CH]CCC1 + benzyl radical, [CH2]c1ccccc1; 77.6
C-C: [CH2]N + [CH]1CCCC(Cc2ccccc2)C1; 81.7
C-N: amino radical, [NH2] + [CH2]C1CCCC(Cc2ccccc2)C1; 85.6
C-H: NCC1CCCC([CH]c2ccccc2)C1 + hydrogen atom, [H]; 89.2
C-H: N[CH]C1CCCC(Cc2ccccc2)C1 + hydrogen atom, [H]; 92.3
C-H: NCC1CCC[C](Cc2ccccc2)C1 + hydrogen atom, [H]; 97.5
C-H: NC[C]1CCCC(Cc2ccccc2)C1 + hydrogen atom, [H]; 97.8
C-H: NCC1C[CH]CC(Cc2ccccc2)C1 + hydrogen atom, [H]; 98.9
N-H: [NH]CC1CCCC(Cc2ccccc2)C1 + hydrogen atom, [H]; 99.2
C-H: NCC1[CH]CCC(Cc2ccccc2)C1 + hydrogen atom, [H]; 99.2
C-H: NCC1CC[CH]C(Cc2ccccc2)C1 + hydrogen atom, [H]; 99.5
C-H: NCC1[CH]C(Cc2ccccc2)CCC1 + hydrogen atom, [H]; 99.5
C-C: [CH2]C1CCCC(CN)C1 + phenyl radical, [c]1ccccc1; 103.9
C-H: NCC1CCCC(Cc2c[c]ccc2)C1 + hydrogen atom, [H]; 112.4
C-H: NCC1CCCC(Cc2[c]cccc2)C1 + hydrogen atom, [H]; 112.5
C-H: NCC1CCCC(Cc2cc[c]cc2)C1 + hydrogen atom, [H]; 112.9

NCC1CCCC(N)C1:

C-C: [CH2]N + NC1C[CH]CCC1; 81.3
C-N: amino radical, [NH2] + [CH2]C1CCCC(N)C1; 85.5
C-N: NCC1C[CH]CCC1 + amino radical, [NH2]; 86.7
C-H: NCC1CCC[C](N)C1 + hydrogen atom, [H]; 91.1
C-H: N[CH]C1CCCC(N)C1 + hydrogen atom, [H]; 92.3
C-H: NC[C]1CCCC(N)C1 + hydrogen atom, [H]; 97.5
C-H: NCC1C[CH]CC(N)C1 + hydrogen atom, [H]; 99.0
C-H: NCC1[CH]CCC(N)C1 + hydrogen atom, [H]; 99.2
N-H: [NH]CC1CCCC(N)C1 + hydrogen atom, [H]; 99.2
C-H: NCC1[CH]C(N)CCC1 + hydrogen atom, [H]; 99.9
C-H: NCC1CC[CH]C(N)C1 + hydrogen atom, [H]; 100.1
N-H: [NH]C1CCCC(CN)C1 + hydrogen atom, [H]; 100.5

NCC1CCCC(O)C1:

C-C: [CH2]N + OC1C[CH]CCC1; 81.5
C-N: amino radical, [NH2] + [CH2]C1CCCC(O)C1; 86.0
C-H: N[CH]C1CCCC(O)C1 + hydrogen atom, [H]; 93.4
C-H: NCC1CCC[C](O)C1 + hydrogen atom, [H]; 93.9
C-O: NCC1C[CH]CCC1 + hydroxyl radical, [OH]; 96.1
C-H: NC[C]1CCCC(O)C1 + hydrogen atom, [H]; 97.4
C-H: NCC1C[CH]CC(O)C1 + hydrogen atom, [H]; 99.3
C-H: NCC1[CH]CCC(O)C1 + hydrogen atom, [H]; 99.4
N-H: [NH]CC1CCCC(O)C1 + hydrogen atom, [H]; 99.5
C-H: NCC1[CH]C(O)CCC1 + hydrogen atom, [H]; 99.9
C-H: NCC1CC[CH]C(O)C1 + hydrogen atom, [H]; 100.0
O-H: NCC1CCCC([O])C1 + hydrogen atom, [H]; 105.9